Geometry, calculated (isolated molecules, Å, at the energy minimum)

COc1ccc([C@](N)(O)CCCl)cc1, C10H14ClNO2

28
COc1ccc([C@](N)(O)CCCl)cc1
C -2.0794 -0.6040 0.4819
O -3.2819 1.2312 1.2758
H 0.9089 -1.7433 -2.2032
H 0.9428 0.7500 -2.1755
C -3.3039 2.5693 1.7331
H -4.3412 2.7905 1.9591
H 2.7039 0.7198 -1.9669
Cl 2.0513 0.0912 -4.1316
N 1.5777 -2.5936 0.1800
H 2.7029 -0.4873 1.1867
H -2.7017 2.6876 2.6357
H 1.4019 -2.6581 1.1746
C -0.8980 -1.2196 0.1143
C -2.0724 0.7181 0.9337
C 1.6078 -1.2169 -0.2526
H -0.8365 2.4375 1.3445
O 2.7515 -0.5048 0.2271
C -0.8712 1.4138 1.0055
H -3.0232 -1.1273 0.4290
H 1.2416 1.3322 0.6752
H 2.6640 -1.7694 -2.0265
C 1.7586 -1.2142 -1.7750
H 2.4654 -3.0353 -0.0209
C 1.8486 0.1791 -2.3563
H -2.9445 3.2551 0.9642
C 0.3142 0.7794 0.6295
C 0.3229 -0.5375 0.1902
H -0.9099 -2.2433 -0.2315

Rotational constants (GHz): 0.925, 0.305, 0.266

COc1ccc([C@](N)(O)CN(C)C)cc1, C11H18N2O2

33
COc1ccc([C@](N)(O)CN(C)C)cc1
C -0.2466 -2.3151 4.4729
H -0.7592 -2.5277 5.4050
C 0.8940 3.1592 -2.3613
N 0.8032 1.9646 -1.5354
H 1.2717 -1.9671 2.5168
C -1.5237 -0.7670 0.1461
H -2.3100 -0.4516 -0.5261
H -1.2176 1.2958 -1.6720
H -0.2341 1.1475 -3.1322
H -0.3635 -1.0989 -3.5789
H 1.8940 0.2737 -1.8485
H -0.5810 -2.2001 -2.3938
H 1.6879 3.8012 -1.9829
H 1.8000 -1.3325 0.2011
C 0.4793 -1.6272 1.8681
H -0.0425 3.7349 -2.3624
C 0.1206 -0.4191 -1.7465
C -1.8381 -1.1179 1.4452
O 1.5000 -0.5964 -2.0249
H 1.3617 2.9920 0.1933
N -0.6921 -1.2219 -2.6288
H 0.5071 -1.5436 4.6394
O -1.2419 -1.8722 3.5727
H 1.1322 2.8820 -3.3863
H -0.3951 2.8846 -0.0428
H -2.8544 -1.0743 1.8094
C -0.8335 -1.5488 2.3162
H 0.2397 -3.2222 4.1102
C 0.7809 -1.2673 0.5522
C -0.2041 -0.8276 -0.3177
H 0.5240 1.4643 0.4865
C -0.2154 1.0543 -2.0452
C 0.5564 2.3442 -0.1493

Rotational constants (GHz): 1.142, 0.322, 0.297

COc1ccc([C@](N)(O)Cc2ccncc2)cc1, C14H16N2O2

34
COc1ccc([C@](N)(O)Cc2ccncc2)cc1
H -0.0075 2.5638 -0.6885
N 1.8730 2.3822 1.0393
H 2.4174 0.9077 -0.8724
H -3.4817 -0.4235 -1.8262
C 0.3709 -2.1242 0.3313
C -2.0264 0.8707 -0.9204
H -0.5758 -0.7638 1.6752
C 1.3147 -2.2857 -0.6841
C 0.6598 1.5985 1.0894
H 1.7207 3.2620 1.5157
C 0.9178 0.2288 0.4912
O 1.4361 -3.5419 -1.1857
H -0.2027 -2.9833 0.6477
H 2.3339 -4.7813 -2.4814
H 2.7879 -1.2854 -1.9033
N -4.1472 0.2231 0.0072
H -1.3260 0.7885 -1.7412
H 3.3963 -3.4970 -1.8645
H -2.4870 2.2701 2.1067
C 2.0542 -1.1895 -1.1181
H 0.6984 0.8814 2.9022
H 2.6259 1.8991 1.5132
C -1.7227 1.6462 0.1944
C 2.3891 -3.7319 -2.2130
H 2.1565 -3.1200 -3.0861
C 1.8464 0.0571 -0.5292
H -4.5990 0.9996 1.8555
C -2.6719 1.6932 1.2118
O 0.1300 1.4809 2.4106
C -0.4135 2.3693 0.3026
H -0.5565 3.3268 0.8077
C -3.2344 0.1859 -0.9664
C -3.8514 0.9738 1.0727
C 0.1745 -0.8815 0.9063

Rotational constants (GHz): 0.615, 0.303, 0.232

COc1ccc(C[C@](N)(O)C(F)F)cc1, C10H13F2NO2

28
COc1ccc(C[C@](N)(O)C(F)F)cc1
H -0.3563 -2.0746 -0.0854
O 0.8448 -1.4860 2.1615
C 1.3831 -1.8455 0.8953
C 1.7804 -0.5990 0.0905
H 1.5599 -1.1485 2.7103
H 2.4479 0.0001 0.7110
C 0.5959 0.2172 -0.3454
N 0.4482 -2.6353 0.1622
F 3.5007 -2.0417 1.9132
H -1.4390 0.7059 -3.0380
C 2.6199 -2.7106 1.1133
H -3.7690 2.7471 0.1170
C -1.1495 1.8383 0.1345
F 2.2921 -3.8523 1.7611
C 0.0723 0.0824 -1.6350
H 3.1209 -2.9691 0.1832
H 0.3488 1.2214 1.5285
H -1.6081 2.5144 0.8389
C -0.0319 1.1025 0.5235
H 0.1342 -3.4086 0.7338
C -3.3737 3.2620 -0.7603
C -1.0370 0.8056 -2.0401
C -1.6551 1.6882 -1.1539
H -2.6909 4.0510 -0.4408
O -2.7344 2.3573 -1.6393
H 0.5430 -0.6006 -2.3304
H 2.3448 -0.9197 -0.7863
H -4.1920 3.6980 -1.3232

Rotational constants (GHz): 1.808, 0.244, 0.237

COc1ccc(C[C@](N)(O)CC(=O)O)cc1, C11H15NO4

31
COc1ccc(C[C@](N)(O)CC(=O)O)cc1
C 0.8900 0.1050 -1.4792
H 0.9026 0.9738 -2.1410
N 0.2888 -1.1693 -3.4566
H 0.4302 -0.2958 -3.9487
C 1.2615 -2.9195 -1.2058
H -0.7696 -2.9218 -1.8560
H -0.9826 3.6396 3.6375
C -0.3029 1.6492 0.1082
H -0.4746 -1.6500 -3.9196
O 1.6369 -3.4335 -0.1851
C -0.7068 2.0455 1.3846
H -0.6212 2.2343 -0.7458
H -1.6088 -0.0562 -1.2071
C 0.5081 0.5373 -0.0901
O 2.0156 -2.9259 -2.3104
C -1.4564 2.7194 3.9834
C -0.2868 1.3123 2.4891
C -0.0931 -0.9095 -2.0827
O -1.4102 -0.3789 -2.0935
H -1.6179 2.7758 5.0543
O -0.6155 1.6014 3.7739
C -0.0945 -2.2430 -1.3295
H -2.4146 2.5917 3.4771
H 1.8908 -0.3288 -1.4840
C 0.5359 0.1972 2.3082
C 0.9260 -0.1826 1.0373
H 1.5659 -2.3721 -2.9879
H -1.3305 2.9188 1.4952
H 0.8575 -0.3554 3.1790
H 1.5586 -1.0533 0.9188
H -0.4823 -2.1056 -0.3236

Rotational constants (GHz): 1.085, 0.278, 0.240

COc1ccc(C[C@](N)(O)CF)cc1, C10H14FNO2

28
COc1ccc(C[C@](N)(O)CF)cc1
H 0.9739 -3.9631 -2.6761
C 0.5452 -1.5323 -1.4432
H 1.3202 0.4633 -1.4654
H -0.6299 -3.3633 -3.1657
C -0.3714 -2.2685 0.6600
C -0.0990 -4.0368 -2.4908
O -0.4055 -3.7544 -1.1398
C 0.8579 1.3042 1.0834
H -0.2879 -0.8607 2.2622
H 0.7921 -1.7030 -2.4796
C 0.8511 -0.3023 -0.8634
O 0.1021 2.7258 -0.6578
H -0.5763 4.4441 1.1669
F -0.1924 3.4170 2.8555
H 0.8585 1.2208 2.1709
H -0.4268 -5.0560 -2.6651
N -1.5431 2.0236 0.8293
H 1.1250 3.9623 1.4272
C 0.0858 3.6520 1.5131
H -0.8417 -3.0479 1.2420
C -0.1526 2.3918 0.6967
H 1.8451 1.6534 0.7762
C -0.0690 -2.5201 -0.6779
C 0.5584 -0.0336 0.4701
C -0.0581 -1.0404 1.2192
H -0.7387 3.0398 -1.0042
H -1.8454 2.1302 1.7891
H -1.6775 1.0543 0.5671

Rotational constants (GHz): 1.907, 0.300, 0.281